One bond to hydrogen stretched or pressed: calculated positions (Å) and forces (eV/Å, ±0.009); atoms in the order of the SMILES, hydrogens last

| molecule | bond | relaxed length (Å) | length (Å) | force on H, away from its neighbour (eV/Å) | energy above the relaxed shape (eV) |
| --- | --- | --- | --- | --- | --- |
| C=C(C)C(=C)/C=C\C1CCC1 | C3–H15 | 1.09 | 0.96 | 6.32 | 0.36 |
| O=C1OC[C@@H](CCO)[C@H]1c1ccccc1 | C5–H18 | 1.10 | 1.42 | -4.24 | 0.95 |

C=C(C)C(=C)/C=C\C1CCC1

atom x y z Fx Fy Fz
C1 -1.30 -0.90 2.93 0.00 -0.03 -0.01
C2 -0.59 0.20 2.62 0.03 -0.11 0.06
C3 -0.73 1.45 3.44 2.23 -4.44 3.33
C4 0.33 0.21 1.47 -0.01 0.03 0.01
C5 0.93 1.34 1.06 0.00 -0.05 0.00
C6 0.62 -1.07 0.79 0.00 -0.01 0.04
C7 0.55 -1.30 -0.53 0.00 -0.02 -0.01
C8 0.13 -0.34 -1.58 0.02 0.01 -0.01
C9 1.18 0.13 -2.62 -0.02 0.01 -0.01
C10 0.07 0.08 -3.70 0.02 -0.01 -0.02
C11 -0.71 -0.87 -2.77 0.00 -0.02 0.01
H12 -1.97 -0.91 3.78 0.01 0.00 -0.01
H13 -1.23 -1.81 2.34 -0.01 0.01 0.00
H14 0.23 1.78 3.83 0.03 -0.09 0.07
H15 -1.09 2.17 2.91 -2.32 4.72 -3.51
H16 -1.41 1.28 4.27 0.04 -0.07 0.06
H17 0.75 2.29 1.55 0.00 0.03 0.01
H18 1.63 1.33 0.24 0.00 0.01 0.00
H19 0.90 -1.90 1.44 0.00 0.02 -0.02
H20 0.82 -2.29 -0.88 0.00 0.01 0.00
H21 -0.36 0.53 -1.14 0.00 0.00 0.00
H22 1.69 1.08 -2.43 0.00 -0.01 0.00
H23 1.92 -0.65 -2.79 0.01 0.00 0.00
H24 -0.43 1.04 -3.78 0.00 0.00 0.00
H25 0.34 -0.27 -4.69 -0.01 0.01 0.02
H26 -1.79 -0.78 -2.71 -0.01 0.00 0.00
H27 -0.45 -1.91 -2.98 0.00 0.02 0.00

O=C1OC[C@@H](CCO)[C@H]1c1ccccc1

atom x y z Fx Fy Fz
O1 1.04 -3.45 0.54 0.00 0.01 0.00
C2 0.41 -2.56 0.05 0.00 -0.01 -0.02
O3 -0.89 -2.68 -0.29 -0.03 0.05 0.01
C4 -1.38 -1.46 -0.87 0.16 -0.18 -0.28
C5 -0.14 -0.69 -1.32 0.96 -1.17 -2.91
C6 -0.32 0.81 -1.45 0.10 -0.16 -0.36
C7 -1.18 1.23 -2.62 0.02 0.04 -0.04
O8 -2.49 0.71 -2.41 -0.02 -0.01 0.02
C9 0.90 -1.15 -0.28 0.10 -0.15 -0.29
C10 0.95 -0.30 0.96 -0.07 0.05 -0.02
C11 0.04 -0.45 2.01 0.00 0.02 0.03
C12 0.08 0.39 3.11 0.02 0.00 0.00
C13 1.04 1.40 3.19 -0.04 -0.02 0.01
C14 1.96 1.55 2.16 0.02 -0.01 -0.02
C15 1.92 0.71 1.06 0.04 0.01 -0.02
H16 -2.06 -1.72 -1.67 -0.03 0.01 0.01
H17 -1.94 -0.91 -0.11 0.05 0.05 0.00
H18 0.26 -1.22 -2.58 -1.22 1.55 3.75
H19 0.66 1.28 -1.57 0.00 -0.01 0.00
H20 -0.74 1.22 -0.53 -0.01 -0.08 0.03
H21 -1.20 2.32 -2.69 -0.01 0.01 0.01
H22 -0.76 0.83 -3.55 0.00 0.00 0.05
H23 -3.06 1.02 -3.12 0.01 -0.01 0.00
H24 1.90 -1.22 -0.71 -0.02 0.01 0.03
H25 -0.70 -1.24 1.97 -0.01 -0.01 -0.01
H26 -0.63 0.26 3.91 0.00 0.00 0.00
H27 1.07 2.05 4.05 0.00 0.01 0.01
H28 2.72 2.32 2.22 0.00 0.01 0.00
H29 2.64 0.82 0.26 -0.02 0.00 0.02